Computed bonds broken and formed (gas phase, 298.15 K, bond dissociation enthalpies in kJ/mol, ±2 kJ/mol)

C=CCOC=Cc1ccncc1 + C → C=C(C)COC=Cc1ccncc1 + [H][H]: ΔH 35.6 kJ/mol
  broken: C-H in C=CCOC=Cc1ccncc1 456.2, C-H in C 438.0
  formed: C-C in C=C(C)COC=Cc1ccncc1 423.2, H-H in [H][H] 435.4

C=COC(C#N)C=C + OO → C=COC(O)C=C + N#CO: ΔH -221.9 kJ/mol
  broken: C-C in C=COC(C#N)C=C 413.3, O-O in OO 209.5
  formed: C-O in C=COC(O)C=C 352.8, C-O in N#CO 491.9